# Bonds broken and formed (computed, isolated molecules, 298.15 K, bond dissociation enthalpies in kJ/mol, ±2 kJ/mol)

O=[N+]([O-])c1cc(C(F)(F)F)n[nH]1 + [H][H] (hydrogen) → O=[NH+][O-] + FC(F)(F)c1cc[nH]n1: ΔH -50.3 kJ/mol
  broken: N-C in O=[N+]([O-])c1cc(C(F)(F)F)n[nH]1 312.7, H-H in [H][H] (hydrogen) 435.4
  formed: N-H in O=[NH+][O-] 294.5, C-H in FC(F)(F)c1cc[nH]n1 503.9